Distorted molecules, calculated positions (Å) and forces (meV/Å, ±9). Atoms in the order of the SMILES, hydrogens last

## C#C[C@H](C=C)C[C@H](C=C)c1ccc(F)cc1

Energy above the relaxed shape: 1272 meV

31
positions, forces
C -2.203 -0.555 -3.874 10 14 74
C -1.878 -0.351 -2.730 54 -33 -119
C -1.478 -0.063 -1.350 404 335 -794
C -2.644 0.487 -0.572 3059 1980 -5719
C -2.943 -0.144 0.445 -7902 2355 6880
C -0.290 0.915 -1.352 34 -58 -46
C 0.288 1.166 0.047 0 5 -28
C 1.348 2.237 -0.036 -7 -31 31
C 2.584 2.169 0.454 19 33 -18
C 0.766 -0.103 0.708 -2 11 6
C 0.331 -0.436 1.989 2 -13 18
C 0.761 -1.600 2.622 23 -24 -43
C 1.635 -2.430 1.946 -11 35 5
F 2.056 -3.557 2.543 -6 4 -5
C 2.092 -2.136 0.674 14 -26 11
C 1.652 -0.968 0.064 10 -3 -35
H -2.491 -0.747 -4.877 -11 -4 -20
H -1.159 -0.997 -0.882 -13 24 -8
H -3.100 1.384 -0.977 -146 -127 319
H -3.945 0.381 1.078 2751 -1558 -1595
H -2.668 -0.953 0.964 1739 -2967 1017
H -0.617 1.865 -1.781 -1 4 -5
H 0.486 0.526 -2.013 23 17 -1
H -0.526 1.565 0.660 7 13 20
H 1.035 3.142 -0.545 -6 25 -13
H 3.265 3.001 0.346 -17 -20 1
H 2.946 1.291 0.971 2 -11 10
H -0.356 0.223 2.503 0 6 2
H 0.429 -1.865 3.614 -11 2 25
H 2.778 -2.810 0.181 -12 9 8
H 2.013 -0.728 -0.928 -6 3 17

## c1ccc(OCO[SiH2]c2ccncc2)cc1

Energy above the relaxed shape: 698 meV

29
positions, forces
C -2.087 2.026 1.191 6517 -2987 185
C -1.197 2.532 0.250 -2096 692 -288
C 0.083 2.033 0.082 -113 1516 -883
C 0.514 1.069 0.920 2456 -2068 529
O 1.828 0.504 0.878 -845 995 -886
C 2.681 1.007 -0.151 -116 285 404
O 2.293 0.592 -1.451 305 1298 1011
Si 1.922 -0.942 -1.806 -222 -760 -667
C 0.306 -1.497 -1.083 -1018 300 -591
C -0.936 -0.881 -1.449 2215 89 69
C -2.082 -1.258 -0.837 -96 -1390 1172
N -2.139 -2.269 0.084 257 541 -33
C -0.986 -2.842 0.435 -214 -507 -418
C 0.241 -2.522 -0.160 494 194 496
C -0.294 0.469 1.881 206 1271 -861
C -1.545 0.970 2.024 -2735 1208 -207
H -3.012 2.326 1.300 -4421 1569 502
H -1.595 3.311 -0.418 547 -332 229
H 0.676 2.502 -0.693 195 -368 137
H 3.661 0.582 0.102 -218 154 -130
H 2.723 2.132 -0.115 -128 -1150 -218
H 1.844 -0.933 -3.295 42 -82 340
H 2.967 -1.851 -1.299 54 -63 -1
H -0.900 -0.047 -2.129 -256 101 -207
H -2.989 -0.750 -1.041 -809 191 -143
H -1.017 -3.660 1.170 -212 495 -281
H 1.176 -2.987 0.166 -459 -61 -3
H 0.103 -0.291 2.481 394 -951 734
H -2.234 0.575 2.765 274 -180 6

## CP(C)/C(=C/S)C1CC1

Energy above the relaxed shape: 1014 meV

22
positions, forces
C -1.595 1.221 -1.200 3013 2783 -889
P -0.162 0.077 -1.534 -1343 -768 -13
C -1.149 -1.379 -2.130 802 1773 -4602
C 0.094 -0.500 0.150 892 1431 1575
C -0.035 -1.737 0.628 -428 -698 -58
S 0.225 -2.392 2.235 437 1182 116
C 0.577 0.574 1.116 -1616 -1411 1991
C 2.042 0.516 1.625 -3177 3012 -395
C 1.414 1.669 0.748 2266 -1286 -1348
H -1.159 2.137 -0.635 -886 -1579 -629
H -2.411 0.808 -0.727 -1599 -987 1257
H -1.906 1.645 -2.163 -8 -196 89
H -2.006 -1.651 -1.599 -1053 -500 1160
H -0.487 -2.198 -2.415 -145 -180 449
H -1.552 -1.033 -3.234 819 -685 2538
H -0.418 -2.516 0.008 -135 -426 -501
H 0.764 -1.236 2.738 -271 -762 -111
H -0.161 0.834 1.943 796 -572 -1097
H 2.205 0.848 2.621 341 -325 607
H 2.657 -0.125 1.120 1565 -1450 -851
H 1.304 2.619 1.143 -276 1500 902
H 1.792 1.659 -0.262 7 146 -191

## C=CC[C@H](C(=O)O)c1ccc(C)cc1

Energy above the relaxed shape: 1406 meV

28
positions, forces
C -2.227 1.094 -3.771 -43 5 -10
C -2.283 1.204 -2.445 -26 -7 3
C -1.092 1.077 -1.547 6 62 -47
C -1.191 -0.125 -0.599 -226 551 177
C -2.358 0.032 0.347 -2915 5749 2605
O -2.887 1.290 0.825 3147 -7823 -2827
O -2.849 -1.159 0.739 213 1490 -148
C 0.073 -0.299 0.218 46 18 109
C 0.474 0.679 1.127 19 47 48
C 1.648 0.526 1.855 -35 -6 -48
C 2.452 -0.603 1.697 18 20 23
C 3.737 -0.749 2.460 4 0 13
C 2.040 -1.580 0.794 5 -22 -32
C 0.867 -1.432 0.063 -47 -10 -15
H -3.114 1.192 -4.382 27 -5 17
H -1.290 0.913 -4.280 28 -8 -18
H -3.236 1.394 -1.963 26 8 19
H -0.984 1.980 -0.943 -16 -33 7
H -0.186 0.964 -2.144 7 -22 -1
H -1.355 -1.034 -1.177 -95 -25 44
H -3.551 -0.968 1.374 -111 56 102
H -0.141 1.557 1.278 -20 -21 -6
H 1.941 1.293 2.560 -7 -5 -4
H 4.570 -0.319 1.901 -10 -4 4
H 3.685 -0.239 3.420 -5 0 -12
H 3.968 -1.797 2.642 6 -4 -3
H 2.640 -2.471 0.662 3 5 -2
H 0.562 -2.205 -0.630 4 -17 -5

## C/C(=N/O)c1ccc([N+](=O)[O-])cc1

Energy above the relaxed shape: 346 meV

21
positions, forces
C -0.668 2.701 1.083 -1352 871 -436
C -0.079 1.395 1.453 171 241 -920
N 0.382 1.296 2.625 232 78 1461
O 0.965 0.058 2.914 -31 -142 -418
C 0.013 0.375 0.413 -353 -1040 -285
C -0.411 -0.944 0.666 86 -142 1013
C -0.353 -1.923 -0.289 26 350 -2046
C 0.065 -1.589 -1.624 -91 288 3056
N 0.113 -2.593 -2.640 -1172 -491 761
O 0.404 -2.282 -3.754 929 840 -1960
O -0.265 -3.700 -2.323 -84 -1156 473
C 0.477 -0.321 -1.868 483 1605 -1335
C 0.432 0.677 -0.861 631 395 -1209
H -0.731 3.335 1.963 293 120 -49
H -0.128 3.216 0.266 -105 -301 521
H -1.727 2.601 0.726 911 -201 176
H 1.281 0.170 3.810 -14 161 109
H -0.738 -1.194 1.682 81 65 -578
H -0.712 -2.911 -0.149 -121 -642 443
H 0.798 -0.079 -2.906 -180 -55 1029
H 0.784 1.697 -1.118 -339 -846 195

## COC(=O)[C@H](O)[C@H](O)Cc1ccc(C#N)cc1

Energy above the relaxed shape: 2930 meV

30
positions, forces
C -1.351 2.890 2.072 7114 1465 4141
O -0.639 1.838 1.433 678 -336 900
C 0.496 1.476 2.098 -965 -1141 -3394
O 0.949 1.914 3.089 8 1182 1790
C 1.183 0.358 1.337 1420 -3076 2111
O 2.382 0.010 2.148 -486 -4065 -8197
C 1.724 0.567 -0.024 -2026 6583 -986
O 2.535 1.902 -0.070 179 -2953 2081
C 0.578 0.856 -1.068 6608 -5599 -3250
C -0.091 -0.486 -1.281 -828 1821 -1153
C 0.418 -1.509 -2.055 156 652 1595
C -0.257 -2.678 -2.227 -24 -290 -244
C -1.530 -2.791 -1.724 -2149 -426 -10
C -2.328 -3.987 -1.976 471 -90 431
N -2.919 -4.982 -2.088 159 502 -97
C -2.146 -1.711 -1.064 -302 -1301 -216
C -1.388 -0.579 -0.912 -2606 1255 2317
H -1.507 2.627 3.150 -73 335 -1013
H -0.590 3.857 2.058 -2265 -2186 78
H -2.166 3.045 1.579 -4839 973 -2935
H 0.555 -0.621 1.310 565 1784 120
H 2.320 0.442 2.877 -621 4351 7393
H 2.384 -0.163 -0.290 1376 -2182 -755
H 3.205 1.699 0.660 -1113 730 -1427
H 0.031 1.654 -0.896 -2782 3397 1224
H 1.197 1.042 -2.084 -1352 -82 2181
H 1.417 -1.357 -2.251 2102 -301 -1276
H 0.176 -3.491 -2.749 337 -590 -418
H -3.170 -1.811 -0.662 759 166 -426
H -1.861 0.255 -0.345 498 -576 -563

## O[C@H](Cl)C(F)F

Energy above the relaxed shape: 2612 meV

9
positions, forces
O -0.943 -0.079 1.657 2977 -512 -5183
C -0.102 -0.576 0.326 464 -3380 3618
Cl 1.816 -0.725 0.896 -2256 16 -404
C 0.083 0.415 -0.760 -685 797 -5060
F 0.231 1.723 -0.474 624 -539 1447
F -1.061 0.468 -1.567 -262 -717 747
H -0.627 0.821 1.418 -807 32 1327
H -0.373 -1.788 -0.058 539 4169 1290
H 0.845 0.128 -1.586 -594 135 2217